Computed positions (Å), a relaxed molecule. Atoms in the order of the SMILES, hydrogens last

C1: at (0.059, -4.171, -0.743)
C2: at (-0.296, -3.062, -0.095)
C3: at (-1.369, -2.129, -0.563)
C4: at (-0.853, -0.723, -0.800)
O5: at (-0.419, -0.218, 0.454)
C6: at (0.094, 1.042, 0.479)
C7: at (0.223, 1.860, -0.640)
C8: at (0.763, 3.138, -0.493)
C9: at (1.170, 3.601, 0.749)
C10: at (1.036, 2.773, 1.862)
C11: at (0.504, 1.501, 1.732)
H12: at (0.845, -4.812, -0.372)
H13: at (-0.433, -4.467, -1.660)
H14: at (0.214, -2.788, 0.820)
H15: at (-2.168, -2.073, 0.179)
H16: at (-1.805, -2.500, -1.492)
H17: at (-0.018, -0.734, -1.506)
H18: at (-1.646, -0.085, -1.201)
H19: at (-0.086, 1.523, -1.617)
H20: at (0.862, 3.770, -1.365)
H21: at (1.584, 4.594, 0.853)
H22: at (1.348, 3.119, 2.838)
H23: at (0.394, 0.845, 2.583)

Bonds of each atom but hydrogen, with their lengths:
C1: C2 1.333, H12 1.080, H13 1.082
C2: C1 1.333, C3 1.497, H14 1.083
C3: C2 1.497, C4 1.516, H15 1.092, H16 1.091
C4: C3 1.516, O5 1.420, H17 1.094, H18 1.094
O5: C4 1.420, C6 1.361
C6: O5 1.361, C7 1.392, C11 1.396
C7: C6 1.392, C8 1.395, H19 1.079
C8: C7 1.395, C9 1.387, H20 1.081
C9: C8 1.387, C10 1.394, H21 1.081
C10: C9 1.394, C11 1.385, H22 1.081
C11: C6 1.396, C10 1.385, H23 1.080

Double bond: C1=C2
Aromatic bonds: C6:C7, C6:C11, C7:C8, C8:C9, C9:C10, C10:C11

SMILES: C=CCCOc1ccccc1